Geometry and vibrations, computed (gas phase, Å, at the energy minimum):

O=[N+]([O-])c1ccc(CCB(O)O)cc1, C8H10BNO4:

24
O=[N+]([O-])c1ccc(CCB(O)O)cc1 C8H10BNO4
H -0.670 -2.356 -2.400
C 0.170 -0.538 -1.587
C 1.073 1.565 -0.546
O -3.960 -2.389 -0.372
H 2.600 0.151 0.047
C -0.789 -1.533 -1.713
C -0.002 0.524 -0.696
C -1.930 -1.450 -0.930
O 2.302 0.104 2.803
H 0.650 1.712 3.332
H 1.495 1.782 -1.528
C -2.138 -0.412 -0.037
O -2.735 -3.411 -1.836
H 1.063 -0.583 -2.196
H -3.044 -0.385 0.548
H -1.304 1.388 0.771
O 0.805 1.844 2.394
B 1.751 0.987 1.917
H 3.010 1.819 0.363
C 2.186 1.098 0.405
H 0.637 2.487 -0.165
C -1.165 0.573 0.075
N -2.952 -2.495 -1.055
H 2.945 -0.482 2.406

Vibrational wavenumbers, cm⁻¹: 26, 26, 52, 65, 92, 145, 205, 238, 310, 353, 376, 411, 419, 434, 509, 528, 529, 550, 620, 633, 641, 707, 745, 767, 780, 852, 858, 870, 908, 947, 985, 998, 1003, 1026, 1037, 1042, 1115, 1134, 1155, 1192, 1198, 1237, 1288, 1334, 1348, 1364, 1387, 1417, 1426, 1450, 1457, 1504, 1535, 1583, 1649, 1654, 3014, 3049, 3059, 3104, 3179, 3201, 3233, 3234, 3848, 3897
Zero-point energy: 484.1 kJ/mol
Entropy at 298.15 K (vibrations below 60 cm^-1 counted as 60): 478.4 J/(mol K)
Rotational constants (GHz): 1.427, 0.325, 0.306

FC(F)(F)OCc1cnnc(Cl)c1, C6H4ClF3N2O:

17
FC(F)(F)OCc1cnnc(Cl)c1 C6H4ClF3N2O
C -0.436 0.537 -0.281
C -1.277 1.213 -1.174
Cl -0.717 3.118 2.683
F 2.233 -2.763 1.262
C -0.241 1.119 0.947
F 2.379 -2.415 -0.860
F 0.655 -3.403 -0.057
H 0.848 -0.596 -1.556
N -1.695 2.930 0.296
H 0.384 0.681 1.708
H -0.572 -1.480 -0.965
C 0.197 -0.754 -0.696
H -1.480 0.816 -2.160
O 0.965 -1.249 0.401
N -1.881 2.358 -0.900
C 1.548 -2.440 0.186
C -0.910 2.327 1.165

Vibrational wavenumbers, cm⁻¹: 14, 35, 77, 121, 165, 191, 201, 270, 359, 426, 436, 440, 473, 538, 577, 626, 629, 693, 745, 748, 895, 905, 943, 947, 1016, 1046, 1089, 1107, 1149, 1203, 1218, 1266, 1283, 1289, 1318, 1374, 1432, 1447, 1514, 1581, 1640, 3053, 3103, 3179, 3238
Zero-point energy: 275.1 kJ/mol
Entropy at 298.15 K (vibrations below 60 cm^-1 counted as 60): 447.3 J/(mol K)
Rotational constants (GHz): 1.404, 0.310, 0.266

O=C[C@@]1(O)CCN[C@H](Cl)[C@H]1C(F)F, C7H10ClF2NO2:

23
O=C[C@@]1(O)CCN[C@H](Cl)[C@H]1C(F)F C7H10ClF2NO2
H -0.122 -1.163 -1.604
C -1.011 -0.233 0.115
H -0.877 -0.519 2.051
H 2.801 -0.657 0.423
H -2.998 0.724 -0.127
F -1.013 2.384 -1.370
H -0.545 1.705 0.953
C -0.076 0.993 0.273
O -1.555 -0.605 1.370
H -0.943 -2.265 -0.511
C 1.036 -1.697 0.122
O -2.457 -0.234 -1.821
H 0.420 1.098 -1.879
H 0.874 -2.081 1.135
Cl 1.106 0.287 2.686
F 1.088 2.687 -0.891
C 1.292 0.601 0.828
H 1.581 -2.452 -0.440
H 1.968 1.445 0.830
C -2.261 0.129 -0.691
N 1.847 -0.483 0.144
C 0.132 1.732 -1.043
C -0.287 -1.397 -0.553

Vibrational wavenumbers, cm⁻¹: 39, 84, 106, 111, 170, 189, 231, 236, 276, 293, 334, 347, 393, 409, 465, 475, 491, 546, 592, 626, 669, 697, 764, 789, 909, 923, 982, 995, 1028, 1074, 1086, 1099, 1121, 1147, 1160, 1188, 1217, 1254, 1264, 1287, 1308, 1333, 1363, 1368, 1387, 1408, 1413, 1432, 1446, 1480, 1514, 1521, 1789, 2976, 3013, 3070, 3086, 3112, 3122, 3128, 3175, 3576, 3746
Zero-point energy: 465.5 kJ/mol
Entropy at 298.15 K (vibrations below 60 cm^-1 counted as 60): 460.1 J/(mol K)
Rotational constants (GHz): 0.885, 0.636, 0.500

CC(=O)O[C@@H]1C=C(O)C1, C6H8O3:

17
CC(=O)O[C@@H]1C=C(O)C1 C6H8O3
O 0.493 1.926 -1.179
H -0.963 -1.944 3.483
C 0.505 -1.276 1.395
O 0.356 -0.289 -0.833
H -0.324 1.467 1.927
H -1.449 0.718 0.763
C -0.553 0.566 1.362
H 1.050 -2.207 1.416
C 0.631 -0.039 0.554
O -1.232 -1.073 3.178
H 1.558 0.526 0.628
H 0.860 -0.194 -3.403
C -0.490 -0.731 2.113
H -0.870 -0.085 -3.122
H 0.031 1.365 -3.634
C 0.069 0.458 -3.041
C 0.328 0.812 -1.607

Vibrational wavenumbers, cm⁻¹: 50, 68, 86, 130, 213, 336, 339, 410, 458, 492, 508, 610, 639, 707, 780, 849, 924, 980, 996, 1026, 1039, 1073, 1075, 1135, 1149, 1203, 1249, 1275, 1284, 1380, 1414, 1438, 1481, 1483, 1488, 1692, 1795, 3066, 3078, 3104, 3137, 3141, 3181, 3231, 3822
Zero-point energy: 353.0 kJ/mol
Entropy at 298.15 K (vibrations below 60 cm^-1 counted as 60): 396.7 J/(mol K)
Rotational constants (GHz): 4.847, 0.837, 0.787

COC(=O)CC(=O)OC(=O)CCC#N, C8H9NO5:

23
COC(=O)CC(=O)OC(=O)CCC#N C8H9NO5
O -1.352 0.584 0.023
H -0.684 -2.467 0.335
C -1.616 0.540 2.641
N 1.559 1.882 1.684
C -1.113 -1.752 -1.630
H -2.458 1.155 2.334
H -1.729 0.217 3.669
O -1.719 -2.355 -2.459
H 1.816 0.745 -2.654
H 3.294 0.593 -0.593
C 0.888 -0.494 -1.218
O -1.589 -0.674 1.866
O 1.294 -1.150 -0.302
H -0.688 1.088 2.503
O -0.110 -0.897 -2.057
H 0.579 1.530 -1.687
H 2.956 2.249 -1.096
C 1.985 1.637 0.638
H -2.391 -2.296 -0.062
C 1.422 0.842 -1.642
C 2.509 1.340 -0.697
C -1.439 -0.493 0.559
C -1.414 -1.825 -0.154

Vibrational wavenumbers, cm⁻¹: 38, 50, 73, 78, 88, 105, 157, 162, 179, 205, 209, 283, 300, 337, 362, 365, 420, 525, 544, 570, 580, 647, 698, 760, 811, 852, 903, 932, 964, 1000, 1018, 1026, 1074, 1154, 1189, 1191, 1218, 1224, 1252, 1260, 1276, 1374, 1390, 1412, 1441, 1460, 1473, 1486, 1501, 1513, 1787, 1821, 1850, 2304, 3071, 3073, 3078, 3093, 3122, 3131, 3146, 3163, 3190
Zero-point energy: 448.4 kJ/mol
Entropy at 298.15 K (vibrations below 60 cm^-1 counted as 60): 505.5 J/(mol K)
Rotational constants (GHz): 0.842, 0.666, 0.418

O=C(Oc1ccccc1)c1ccc(/C=N/[C@@H]2CCOCS2)cc1, C18H17NO3S:

40
O=C(Oc1ccccc1)c1ccc(/C=N/[C@@H]2CCOCS2)cc1 C18H17NO3S
C 0.215 1.301 0.184
C 4.686 -3.734 -1.471
C 1.629 -0.639 -0.037
C 4.958 -3.322 0.899
C 2.998 -1.206 0.063
N -2.452 2.343 -0.022
S -5.080 1.739 -0.707
C -2.235 1.123 -0.301
H 6.708 -4.168 1.792
H 4.596 -2.869 1.809
O 3.022 -2.513 -0.309
C 5.870 -4.464 -1.477
H -4.252 2.633 1.957
H -3.394 4.134 1.579
C 6.600 -4.621 -0.305
H 6.220 -4.906 -2.399
H -6.230 3.783 -1.208
H -3.731 3.710 -0.841
C 0.533 -1.406 -0.425
C 6.142 -4.050 0.879
H 2.332 1.287 0.565
H 4.102 -3.597 -2.369
C -0.890 0.536 -0.204
C -3.778 2.892 -0.115
C -4.181 3.455 1.244
O -6.588 3.412 0.781
C 4.248 -3.173 -0.283
C -0.722 -0.815 -0.505
H -5.400 5.070 0.507
H 0.664 -2.451 -0.659
H 0.070 2.346 0.412
H -3.028 0.443 -0.625
H -7.334 2.437 -0.819
C -6.421 2.948 -0.525
C 1.465 0.715 0.268
H 7.522 -5.184 -0.312
H -5.756 4.594 2.176
O 3.967 -0.593 0.419
H -1.578 -1.405 -0.805
C -5.495 4.216 1.191

Vibrational wavenumbers, cm⁻¹: 16, 18, 32, 38, 45, 60, 79, 83, 132, 147, 162, 173, 233, 265, 280, 313, 325, 376, 389, 407, 414, 417, 424, 441, 466, 508, 515, 536, 578, 606, 622, 642, 682, 700, 703, 723, 729, 760, 777, 834, 841, 856, 861, 870, 878, 887, 908, 931, 969, 976, 981, 992, 996, 1003, 1014, 1020, 1036, 1044, 1049, 1079, 1094, 1098, 1120, 1124, 1164, 1172, 1185, 1191, 1200, 1238, 1252, 1265, 1287, 1294, 1302, 1324, 1329, 1337, 1340, 1342, 1349, 1380, 1403, 1412, 1445, 1472, 1480, 1491, 1506, 1529, 1547, 1619, 1644, 1649, 1660, 1706, 1795, 2986, 3002, 3022, 3046, 3049, 3104, 3121, 3139, 3179, 3187, 3196, 3203, 3206, 3213, 3216, 3220, 3223
Zero-point energy: 830.8 kJ/mol
Entropy at 298.15 K (vibrations below 60 cm^-1 counted as 60): 618.0 J/(mol K)
Rotational constants (GHz): 1.206, 0.061, 0.059